## Heats of reaction (calculated, gas phase, 298.15 K, ±0.8 kcal/mol)

reaction	type	ΔH (kcal/mol)	Gibbs energy of reaction (kcal/mol)
C#CCNC(F)C(=O)O + C (methane) → C#CC (propyne) + CNC(F)C(=O)O	exchange of groups with methane	0.8	-0.6
CC(C)C1CCC1c1ccc([N+](=O)[O-])cc1 + [H][H] (hydrogen) → CC(C)C(C)C(C)c1ccc([N+](=O)[O-])cc1	opening of the four-membered ring with hydrogen	-30.3	-22.6
CC#CCC(=O)C=C(O)c1cccs1 + C (methane) → CC#CCC + O=CC=C(O)c1cccs1	exchange of groups with methane	9.2	6.7
CCc1ccc(P(C)(C)=O)o1 + ClCl (chlorine) → CCc1ccc(P(C)(=O)CCl)o1 + Cl (hydrogen chloride)	chlorination of a saturated carbon	-23.8	-23.2